## Computed reaction enthalpies from bond strengths (isolated molecules, 298.15 K, bond dissociation enthalpies in kJ/mol, machine-learned potential, ±2 kJ/mol)

CCCC(N)CCc1ccccc1 + [H][H] → CCCCN + CCc1ccccc1: ΔH -26.6 kJ/mol
  broken: C-C in CCCC(N)CCc1ccccc1 348.9, H-H in [H][H] 435.4
  formed: C-H in CCCCN 385.1, C-H in CCc1ccccc1 425.8

CCCC(N)CN + S → NS + CCCC(C)N: ΔH 40.2 kJ/mol
  broken: N-C in CCCC(N)CN 365.9, S-H in S 380.5
  formed: N-S in NS 278.6, C-H in CCCC(C)N 427.6

CCCC(N)CNC(C)=O + C → CC(C)=O + CCCC(N)CN: ΔH 73.0 kJ/mol
  broken: C-N in CCCC(N)CNC(C)=O 405.4, C-H in C 438.0
  formed: C-C in CC(C)=O 352.2, N-H in CCCC(N)CN 418.2

CCCC(N)CSC + Br → CSCC(N)CCCBr + [H][H]: ΔH 53.4 kJ/mol
  broken: C-H in CCCC(N)CSC 422.1, Br-H in Br 364.7
  formed: C-Br in CSCC(N)CCCBr 298.0, H-H in [H][H] 435.4

CN(C)CC(N)CBr + O → CN(C)CC(N)O + CBr: ΔH 25.9 kJ/mol
  broken: C-C in CN(C)CC(N)CBr 345.4, O-H in O 496.4
  formed: C-O in CN(C)CC(N)O 395.0, C-H in CBr 420.9